Relaxed molecules: calculated positions (Å); atoms in no particular order

Positions:
H1 2.478 -1.009 -2.741
C2 1.980 -0.138 0.533
H3 2.464 0.668 -2.012
N4 -1.695 0.217 0.514
C5 2.063 -0.335 -2.008
H6 -2.834 0.312 2.256
H7 -1.504 2.018 -0.435
C8 -0.169 0.752 -1.381
H9 -2.064 -1.670 1.272
H10 -1.208 0.999 2.424
C11 -1.097 1.013 -0.442
H12 -1.170 -1.652 -0.246
C13 2.175 0.497 1.540
C14 -1.283 -1.156 0.712
C15 1.726 -0.908 -0.652
H16 -0.345 -1.237 1.271
C17 -2.063 0.887 1.745
H18 -2.457 1.875 1.521
H19 0.033 1.575 -2.055
C20 0.625 -0.481 -1.618
H21 2.365 1.064 2.418
H22 0.117 -1.319 -2.078
H23 1.859 -1.974 -0.534

Bonds of each atom but hydrogen, with their lengths:
C2: C13 1.206, C15 1.436
N4: C11 1.380, C14 1.447, C17 1.449
C5: H1 1.079, H3 1.080, C15 1.510, C20 1.497
C8: C11 1.346, H19 1.083, C20 1.486
C11: N4 1.380, H7 1.084, C8 1.346
C13: C2 1.206, H21 1.062
C14: N4 1.447, H9 1.090, H12 1.085, H16 1.095
C15: C2 1.436, C5 1.510, C20 1.526, H23 1.081
C17: N4 1.449, H6 1.089, H10 1.098, H18 1.087
C20: C5 1.497, C8 1.486, C15 1.526, H22 1.083

Double bond: C8=C11
Triple bond: C2#C13

SMILES: C#C[C@@H]1C[C@@H]1/C=C\N(C)C

Atoms in the order of the SMILES: C13, C2, C15, C5, C20, C8, C11, N4, C17, C14


Positions:
H1 1.221 0.493 1.911
C2 0.892 -0.784 -0.649
C3 1.159 0.716 -0.434
H4 1.788 1.110 -1.228
C5 -0.595 -0.898 -0.376
O6 -1.145 0.295 -0.860
C7 -0.249 1.346 -0.486
H8 1.491 -1.417 -0.001
H9 1.074 -1.056 -1.687
N10 -1.960 -1.024 1.430
H11 -1.096 -1.718 -0.887
S12 2.070 1.116 1.081
H13 -0.526 1.745 0.489
N14 -3.012 -1.018 1.845
N15 -0.770 -1.036 1.090
H16 -0.340 2.129 -1.234

Bonds of each atom but hydrogen, with their lengths:
C2: C3 1.539, C5 1.516, H8 1.086, H9 1.088
C3: C2 1.539, H4 1.087, C7 1.543, S12 1.812
C5: C2 1.516, O6 1.400, H11 1.088, N15 1.483
O6: C5 1.400, C7 1.431
C7: C3 1.543, O6 1.431, H13 1.089, H16 1.087
N10: N14 1.131, N15 1.238
S12: H1 1.341, C3 1.812
N14: N10 1.131
N15: C5 1.483, N10 1.238

Double bonds: N10=N14, N10=N15

SMILES: [N-]=[N+]=N[C@@H]1C[C@H](S)CO1

Atoms in the order of the SMILES: N14, N10, N15, C5, C2, C3, S12, C7, O6